Reaction thermochemistry, computed (gas phase, 298.15 K, machine-learned potential, ±3 kJ/mol):

reaction: heat of reaction (kJ/mol), Gibbs energy of reaction (kJ/mol)
Cc1ccc(N(C)C)o1 + ClCl = CN(C)c1ccc(CCl)o1 + Cl: -113, -111
Cc1ccc(P(C)C)o1 + ClCl = Cc1cc(Cl)c(P(C)C)o1 + Cl: -111, -108
Cc1ccc(S(C)(=O)=O)o1 + O[N+](=O)[O-] = Cc1cc([N+](=O)[O-])c(S(C)(=O)=O)o1 + O: -89, -82
ClCc1ccc(C2CO2)o1 + ClCl = ClCc1ccc(C2(Cl)CO2)o1 + Cl: -120, -116
ClCc1ccco1 + O[N+](=O)[O-] = O=[N+]([O-])c1coc(CCl)c1 + O: -115, -109
Clc1ccc(-c2ccc(C3CC3)o2)cc1 + [H][H] = CCCc1ccc(-c2ccc(Cl)cc2)o1: -151, -118
Clc1ccc(Cc2ccccc2)o1 + O[N+](=O)[O-] = O=[N+]([O-])c1cc(Cl)oc1Cc1ccccc1 + O: -115, -107
Clc1ccco1 + O[N+](=O)[O-] = O=[N+]([O-])c1ccc(Cl)o1 + O: -101, -96